**Reaction enthalpies from bond strengths (calculated, isolated molecules, 298.15 K, bond dissociation enthalpies in kcal/mol, from a machine-learned potential, ±0.5 kcal/mol)**

CC(C)(C)CC(=O)C=CCN + [H][H] (hydrogen) -> CC(C)(C)C (neopentane) + NCC=CC=O
Broken: C-C in CC(C)(C)CC(=O)C=CCN 82.9, H-H in [H][H] (hydrogen) 104.1
Formed: C-H in CC(C)(C)C (neopentane) 102.5, C-H in NCC=CC=O 90.4
ΔH = 187.0 - 192.9 = -5.9 kcal/mol

CC=CC(=O)CBr + CCl (chloromethane) -> C (methane) + CC=CC(=O)C(Cl)Br
Broken: H-C in CC=CC(=O)CBr 91.3, C-Cl in CCl (chloromethane) 83.6
Formed: H-C in C (methane) 104.7, C-Cl in CC=CC(=O)C(Cl)Br 71.5
ΔH = 174.9 - 176.2 = -1.3 kcal/mol